Computed conformers (isolated molecules, atoms numbered as in the SMILES, hydrogens last, ±0.1 kcal/mol)

CC(C)(C)[C@H]1CCC[C@H]2C[C@H](OC(=O)NNc3cc[nH]c3)[C@@H]2C1:

conformer: shape | ΔE (kcal/mol)
- 1: C1-C2-C5-C6 -54°; C10-C11-O12-C13 91°; C11-O12-C13-O14 0°; O12-C13-N15-N16 13°; C13-N15-N16-C17 -86° | 0.00
- 2: C1-C2-C5-C6 -176°; C10-C11-O12-C13 177°; C11-O12-C13-O14 -1°; O12-C13-N15-N16 -172°; C13-N15-N16-C17 -84° | 0.12
- 3: C1-C2-C5-C6 -55°; C10-C11-O12-C13 175°; C11-O12-C13-O14 -2°; O12-C13-N15-N16 -171°; C13-N15-N16-C17 -94° | 0.16
- 4: C1-C2-C5-C6 -176°; C10-C11-O12-C13 173°; C11-O12-C13-O14 1°; O12-C13-N15-N16 -23°; C13-N15-N16-C17 -97° | 0.23
- 5: C1-C2-C5-C6 -55°; C10-C11-O12-C13 80°; C11-O12-C13-O14 4°; O12-C13-N15-N16 -168°; C13-N15-N16-C17 67° | 0.83

CC(C)(C)[C@H]1CCC[C@H]2C[C@@H](OC(=O)NNc3cc[nH]c3)[C@H]2C1:

- 1: C1-C2-C5-C6 -75°; C10-C11-O12-C13 177°; C11-O12-C13-O14 0°; O12-C13-N15-N16 170°; C13-N15-N16-C17 89° | 0.00
- 2: C1-C2-C5-C6 -68°; C10-C11-O12-C13 -78°; C11-O12-C13-O14 -5°; O12-C13-N15-N16 172°; C13-N15-N16-C17 85° | 0.99
- 3: C1-C2-C5-C6 -69°; C10-C11-O12-C13 -79°; C11-O12-C13-O14 -3°; O12-C13-N15-N16 -172°; C13-N15-N16-C17 -86° | 1.16
- 4: C1-C2-C5-C6 165°; C10-C11-O12-C13 -55°; C11-O12-C13-O14 -7°; O12-C13-N15-N16 -16°; C13-N15-N16-C17 -86° | 1.43
- 5: C1-C2-C5-C6 -73°; C10-C11-O12-C13 176°; C11-O12-C13-O14 -4°; O12-C13-N15-N16 -24°; C13-N15-N16-C17 -55° | 1.81

OB(OC(F)(F)F)c1ncsn1:

- 1: H13-O1-B2-O3 -180°; O1-B2-O3-C4 180°; B2-O3-C4-F5 -180°; O1-B2-C8-N9 0°; hydrogen bond O1-H···N9 2.24 Å | 0.00
- 2: H13-O1-B2-O3 -180°; O1-B2-O3-C4 -180°; B2-O3-C4-F5 -180°; O1-B2-C8-N9 180°; hydrogen bond O1-H···N12 2.26 Å | 0.52

14
OB(OC(F)(F)F)c1ncsn1 conformer 1, 0.00 kcal/mol
O 0.11 2.32 -0.24
B 0.29 1.00 -0.43
O 1.11 0.69 -1.49
C 1.48 -0.53 -1.91
F 2.27 -0.39 -2.96
F 2.14 -1.21 -0.98
F 0.43 -1.26 -2.29
C -0.43 0.01 0.56
N -1.19 0.60 1.54
C -1.73 -0.34 2.28
S -1.28 -1.89 1.76
N -0.36 -1.31 0.53
H -0.47 2.46 0.52
H -2.37 -0.15 3.12

14
OB(OC(F)(F)F)c1ncsn1 conformer 2, 0.52 kcal/mol
O 1.12 1.06 2.02
B 0.80 0.33 0.94
O 1.77 -0.56 0.55
C 1.74 -1.41 -0.49
F 2.88 -2.09 -0.50
F 0.75 -2.29 -0.40
F 1.63 -0.78 -1.66
C -0.61 0.57 0.26
N -1.11 -0.06 -0.84
C -2.30 0.40 -1.09
S -2.78 1.60 0.03
N -1.37 1.49 0.85
H 0.40 1.66 2.25
H -2.92 0.07 -1.91

c1ccc(Cc2ccc(-c3ccco3)cc2)cc1:

- 1: C3-C4-C5-C6 -118°; C4-C5-C6-C7 -118°; C8-C9-C10-C11 180° | 0.00
- 2: C3-C4-C5-C6 -128°; C4-C5-C6-C7 -120°; C8-C9-C10-C11 -2° | 0.09
- 3: C3-C4-C5-C6 -65°; C4-C5-C6-C7 119°; C8-C9-C10-C11 4° | 0.13
- 4: C3-C4-C5-C6 -158°; C4-C5-C6-C7 -102°; C8-C9-C10-C11 -4° | 0.23
- 5: C3-C4-C5-C6 -78°; C4-C5-C6-C7 -78°; C8-C9-C10-C11 178° | 0.38

COCSCO[C@H](Cl)S(=O)(=O)[C@]1(C=O)[C@H](C)[C@H]1O:

- 1: C1-O2-C3-S4 -74°; O2-C3-S4-C5 -62°; C3-S4-C5-O6 -61°; S4-C5-O6-C7 -65°; C5-O6-C7-Cl8 -85°; hydrogen bond O18-H···O14 2.00 Å | 0.00
- 2: C1-O2-C3-S4 -76°; O2-C3-S4-C5 149°; C3-S4-C5-O6 -65°; S4-C5-O6-C7 -61°; C5-O6-C7-Cl8 -78°; hydrogen bond O18-H···O14 1.99 Å | 2.84
- 3: C1-O2-C3-S4 73°; O2-C3-S4-C5 67°; C3-S4-C5-O6 66°; S4-C5-O6-C7 63°; C5-O6-C7-Cl8 -141°; hydrogen bond O18-H···O14 1.94 Å | 3.85
- 4: C1-O2-C3-S4 176°; O2-C3-S4-C5 73°; C3-S4-C5-O6 -111°; S4-C5-O6-C7 52°; C5-O6-C7-Cl8 -121°; hydrogen bond O18-H···O14 1.95 Å | 4.80
- 5: C1-O2-C3-S4 -75°; O2-C3-S4-C5 146°; C3-S4-C5-O6 -107°; S4-C5-O6-C7 51°; C5-O6-C7-Cl8 -153°; hydrogen bond O18-H···O14 1.99 Å | 5.03

COCSCO[C@H](Cl)S(=O)(=O)[C@@]1(C=O)[C@@H](C)[C@H]1O:

- 1: C1-O2-C3-S4 180°; O2-C3-S4-C5 -82°; C3-S4-C5-O6 100°; S4-C5-O6-C7 -72°; C5-O6-C7-Cl8 -81°; hydrogen bond O18-H···O11 1.97 Å | 0.00
- 2: C1-O2-C3-S4 -177°; O2-C3-S4-C5 61°; C3-S4-C5-O6 76°; S4-C5-O6-C7 -164°; C5-O6-C7-Cl8 -72°; hydrogen bond O18-H···O10 2.05 Å | 0.67
- 3: C1-O2-C3-S4 -69°; O2-C3-S4-C5 104°; C3-S4-C5-O6 75°; S4-C5-O6-C7 -163°; C5-O6-C7-Cl8 -75°; hydrogen bond O18-H···O10 2.06 Å | 0.96
- 4: C1-O2-C3-S4 -172°; O2-C3-S4-C5 81°; C3-S4-C5-O6 -103°; S4-C5-O6-C7 69°; C5-O6-C7-Cl8 -158°; hydrogen bond O18-H···O10 1.84 Å | 2.12